## Computed length of the C#C bond by substituent (gas phase)

| substituent | molecule | length of the C#C bond (Å) |
| --- | --- | --- |
| cyano | CCCC#CCC#N | 1.205 |
| trifluoromethyl | CCCC#CCC(F)(F)F | 1.205 |
| carboxy | CCCC#CCC(=O)O | 1.205 |
| methoxycarbonyl | CCCC#CCC(=O)OC | 1.205 |
| nitro | CCCC#CC[N+](=O)[O-] | 1.205 |
| ethynyl | C#CCC#CCCC | 1.206 |
| acetoxy | CCCC#CCOC(C)=O | 1.206 |
| methylsulfonyl | CCCC#CCS(C)(=O)=O | 1.206 |
| chloro | CCCC#CCCl | 1.206 |
| fluoro | CCCC#CCF | 1.206 |
| H | CC#CCCC | 1.207 |
| formyl | CCCC#CCC=O | 1.207 |
| bromo | CCCC#CCBr | 1.207 |
| vinyl | C=CCC#CCCC | 1.207 |
| acetamido | CCCC#CCNC(C)=O | 1.207 |
| acetyl | CCCC#CCC(C)=O | 1.207 |
| mercapto | CCCC#CCS | 1.207 |
| phenyl | CCCC#CCc1ccccc1 | 1.207 |
| benzyl | CCCC#CCCc1ccccc1 | 1.207 |
| cyclopropyl | CCCC#CCC1CC1 | 1.207 |
| methylthio | CCCC#CCSC | 1.207 |
| methoxy | CCCC#CCOC | 1.207 |
| methyl | CCC#CCCC | 1.207 |
| isopropyl | CCCC#CCC(C)C | 1.208 |
| carbamoyl | CCCC#CCC(N)=O | 1.208 |
| ethyl | CCCC#CCCC | 1.208 |
| tert-butyl | CCCC#CCC(C)(C)C | 1.208 |
| hydroxy | CCCC#CCO | 1.208 |
| aminomethyl | CCCC#CCCN | 1.208 |
| hydroxymethyl | CCCC#CCCO | 1.208 |
| amino | CCCC#CCN | 1.208 |
| dimethylamino | CCCC#CCN(C)C | 1.208 |